# Proton affinities (computed, isolated molecules, 298.15 K, ±0.5 kcal/mol)

## CNC1CCC(C(=O)O)(S(=O)(=O)Nc2cncnc2)CC1

ion formed	atom	proton affinity (kcal/mol)
CNC1CCC(C(=O)O)(S(=O)(=O)Nc2cnc[nH+]c2)CC1	N	217.7

## N#CCN=CC=CCO

ion formed	atom	proton affinity (kcal/mol)
N#CC[NH+]=CC=CCO	N	218.1
[NH+]#CCN=CC=CCO	N	192.4

## COC(Br)(CS(C)=O)OC

ion formed	atom	proton affinity (kcal/mol)
COC(Br)(CS(C)=[OH+])OC	O	215.0

## c1ccc(CC2CCCC(C3CC3)N2)cc1

ion formed	atom	proton affinity (kcal/mol)
c1ccc(CC2CCCC(C3CC3)[NH2+]2)cc1	N	236.9

## C#CCC(N)=S

ion formed	atom	proton affinity (kcal/mol)
C#CCC(N)=[SH+]	S	209.7

## CC(=O)NCOC(=O)C(O)c1ccccc1

ion formed	atom	proton affinity (kcal/mol)
CC(=[OH+])NCOC(=O)C(O)c1ccccc1	O	213.5

## CC(=O)OC=CC1CC1P(C)C

ion formed	atom	proton affinity (kcal/mol)
CC(=O)OC=CC1CC1[PH+](C)C	P	232.1
CC(=O)[OH+]C=CC1CC1P(C)C	O	181.5